Electron affinities of radicals, computed (isolated molecules, 298.15 K, ±0.019 eV)

{"radical": "[C]#CCC1CCO1", "anion": "[C-]#CCC1CCO1", "electron_affinity_ev": 3.051}
{"radical": "CN(C)C=N[NH]", "anion": "CN(C)C=N[NH-]", "electron_affinity_ev": 0.675}